# Conformers of C#CCC/C(CN)=N\C, computed (gas phase, atoms numbered as in the SMILES, hydrogens last, from a machine-learned potential, ±0.004 eV)

| conformer | shape | relative energy (eV) |
| --- | --- | --- |
| 1 | C2-C3-C4-C5 60°; C3-C4-C5-C6 -105°; C4-C5-C6-N7 176°; C5-C6-N7-H17 -64° | 0.000 |
| 2 | C2-C3-C4-C5 -178°; C3-C4-C5-C6 98°; C4-C5-C6-N7 -174°; C5-C6-N7-H17 -54° | 0.005 |
| 3 | C2-C3-C4-C5 60°; C3-C4-C5-C6 74°; C4-C5-C6-N7 -175°; C5-C6-N7-H17 -47° | 0.033 |
| 4 | C2-C3-C4-C5 -59°; C3-C4-C5-C6 -46°; C4-C5-C6-N7 -50°; C5-C6-N7-H17 171° | 0.037 |